Calculated positions (bohr), relaxed molecules. Atoms in no particular order

O1: at (3.049, -3.239, 2.742)
H2: at (-5.468, 2.228, -5.195)
C3: at (3.312, -1.259, 1.105)
H4: at (4.709, 2.569, 1.473)
H5: at (3.869, -3.797, 6.525)
C6: at (-4.401, 0.716, -1.554)
H7: at (3.101, -0.208, -2.729)
H8: at (-4.742, 1.123, 0.441)
C9: at (-1.563, 0.758, -1.916)
H10: at (-1.406, -2.971, -0.963)
C11: at (4.749, -0.017, 4.872)
C12: at (3.935, -2.438, 5.020)
C13: at (4.336, 0.757, 2.311)
H14: at (-4.939, 4.529, -2.859)
N15: at (-0.392, -1.523, -1.656)
H16: at (-5.127, -1.181, -1.913)
O17: at (-0.397, 2.683, -2.402)
H18: at (-7.738, 2.701, -2.795)
H19: at (5.542, 1.079, 6.389)
H20: at (2.947, -3.506, -2.196)
C21: at (2.346, -1.668, -1.498)
C22: at (-5.723, 2.662, -3.200)

SMILES: CCC(=O)NCc1ccco1


H1: at (-3.925, -5.763, -5.469)
H2: at (-4.911, -0.570, 2.106)
C3: at (-1.648, -5.731, -2.175)
H4: at (-3.818, 0.934, -2.052)
O5: at (-3.011, -4.112, -0.753)
H6: at (5.387, 2.308, -1.295)
C7: at (-3.455, -1.735, 2.985)
H8: at (3.380, -1.267, 0.867)
C9: at (2.227, 0.015, -0.230)
H10: at (-1.806, 4.533, -4.262)
C11: at (-2.207, -0.338, 5.011)
O12: at (2.813, 5.687, -4.212)
C13: at (-1.108, 0.789, 6.659)
C14: at (-1.563, -2.569, 0.974)
C15: at (1.901, 3.666, -2.916)
H16: at (-4.383, -3.411, 3.745)
C17: at (-1.804, 1.244, -1.870)
C18: at (3.374, 2.041, -1.466)
H19: at (6.027, 6.502, -2.118)
C20: at (-3.312, -7.092, -4.023)
H21: at (6.513, 4.532, -4.802)
H22: at (-0.105, -3.742, 1.830)
C23: at (0.211, 2.165, 8.653)
H24: at (0.366, 1.017, 10.352)
H25: at (2.110, 2.674, 8.047)
H26: at (5.802, 7.789, -5.213)
O27: at (0.597, -6.008, -1.967)
C28: at (-0.700, 3.254, -3.117)
H29: at (-0.794, 3.893, 9.133)
H30: at (-4.988, -7.811, -3.078)
C31: at (5.443, 6.132, -4.061)
C32: at (-0.351, -0.404, -0.403)
H33: at (-2.258, -8.618, -4.890)

SMILES: CC#CC[C@@H](OC(C)=O)c1ccc(OC)cc1


H1: at (-4.978, 2.890, -1.870)
O2: at (6.806, 0.299, 4.380)
C3: at (4.905, -3.709, 2.069)
C4: at (-3.514, -0.460, -0.132)
H5: at (2.809, 1.858, 1.609)
C6: at (-2.037, 1.085, 1.755)
H7: at (-2.346, 2.753, -5.710)
H8: at (5.384, -2.776, 0.301)
C9: at (-4.177, 1.086, -2.468)
H10: at (-0.304, 4.104, -2.022)
C11: at (-1.872, 1.522, -4.124)
N12: at (-0.176, -0.311, 3.077)
S13: at (4.550, -1.341, 4.494)
H14: at (-5.223, -1.090, 0.837)
H15: at (6.443, -4.928, 2.673)
O16: at (0.210, 2.516, -2.741)
H17: at (3.152, -4.773, 1.917)
H18: at (-2.438, -2.146, -0.627)
H19: at (-5.612, 0.111, -3.577)
C20: at (2.104, 0.319, 2.797)
H21: at (-1.202, -0.267, -4.890)
O22: at (-2.482, 3.265, 2.252)

SMILES: C[S@@](=O)/C=N/C(=O)CCCO


C1: at (0.676, 3.465, 3.881)
C2: at (0.343, -4.742, -3.460)
C3: at (1.637, -0.987, -1.021)
H4: at (-1.790, 5.960, -0.075)
C5: at (3.226, 3.244, 7.455)
H6: at (1.524, -4.048, -5.011)
H7: at (1.799, 2.177, 8.507)
H8: at (-0.846, 2.484, 4.884)
O9: at (3.050, 2.769, 4.844)
O10: at (0.509, 0.079, 0.986)
H11: at (-3.434, 0.569, -1.455)
H12: at (0.187, -4.408, 0.589)
O13: at (2.708, 0.169, -2.662)
H14: at (-5.051, -3.473, -6.131)
H15: at (5.097, 2.652, 8.059)
H16: at (0.314, -6.810, -3.522)
C17: at (-3.161, -4.270, -6.094)
H18: at (2.984, 5.256, 7.870)
C19: at (-1.694, 3.913, -0.152)
H20: at (-3.273, -6.302, -6.453)
H21: at (3.278, -4.610, -0.684)
H22: at (-2.019, -3.395, -7.578)
H23: at (-5.071, 3.572, -2.187)
C24: at (0.575, 2.783, 1.111)
H25: at (0.377, 5.507, 4.088)
C26: at (-3.499, 2.607, -1.316)
O27: at (-2.133, -3.775, -3.687)
C28: at (1.394, -3.824, -0.966)
H29: at (2.297, 3.439, 0.189)

SMILES: C=C[C@@H](COC)OC(=O)CCOC


H1: at (-4.139, -5.018, -0.593)
C2: at (-1.667, -2.519, -0.765)
C3: at (2.087, 2.943, 0.737)
H4: at (3.694, 3.958, -0.001)
C5: at (2.051, 0.178, 0.480)
C6: at (-0.744, -0.231, 0.589)
O7: at (-3.669, -3.559, 0.396)
H8: at (-1.771, 0.292, 2.280)
H9: at (0.150, 1.997, -3.087)
C10: at (0.318, 1.798, -1.072)
O11: at (-0.749, -3.358, -2.671)
Br12: at (0.942, 4.651, 3.798)
H13: at (3.497, -1.129, -0.090)

SMILES: O=C(O)[C@@H]1[C@H]2[C@@H](Br)[C@@H]12


H1: at (0.602, 3.341, -1.896)
C2: at (1.128, 1.781, -0.705)
H3: at (5.934, 3.651, -1.245)
H4: at (-3.363, -4.097, 0.616)
H5: at (-4.048, 1.614, -0.111)
H6: at (-6.256, -2.584, -0.083)
C7: at (-4.214, -2.471, -0.311)
C8: at (-3.204, -0.016, 0.821)
C9: at (-0.414, 0.193, 0.580)
O10: at (0.960, -1.539, 1.825)
N11: at (5.862, 1.757, -1.092)
N12: at (3.536, -1.086, 1.379)
H13: at (7.366, 1.076, -0.141)
C14: at (3.595, 0.871, -0.133)
H15: at (-3.778, -2.581, -2.319)
H16: at (-3.705, 0.091, 2.817)

SMILES: CCc1cc(N)no1


H1: at (2.893, -1.452, -0.854)
C2: at (-1.080, -1.927, -1.640)
C3: at (1.723, 1.801, -2.819)
C4: at (-1.021, -1.670, 2.686)
H5: at (2.177, 0.847, 2.941)
C6: at (0.549, 0.541, 1.733)
O7: at (-1.857, -3.049, 0.708)
H8: at (3.192, 3.168, -2.252)
H9: at (-2.622, -0.798, -2.394)
C10: at (1.187, -0.287, -0.960)
O11: at (-1.502, -2.163, 4.836)
O12: at (0.660, 1.985, -4.825)
S13: at (-1.451, 3.347, 1.693)
H14: at (-2.215, 3.103, 4.092)
H15: at (-0.632, -3.445, -2.943)

SMILES: O=C[C@@H]1COC(=O)[C@@H]1S


H1: at (2.088, 4.104, 9.279)
H2: at (-1.450, -3.151, 9.823)
C3: at (1.154, 2.317, 5.769)
C4: at (0.754, -0.527, -10.532)
C5: at (1.789, 0.853, -2.333)
C6: at (1.544, -0.429, -7.972)
C7: at (-0.326, -0.177, -3.534)
C8: at (-0.052, 0.077, 1.789)
C9: at (0.086, 0.217, 4.574)
C10: at (-1.816, -0.476, -10.773)
H11: at (-1.646, -3.402, 5.179)
H12: at (1.851, 3.872, 4.639)
H13: at (0.426, 0.600, 11.898)
C14: at (-0.433, -0.309, -6.298)
H15: at (3.597, 1.743, 1.168)
C16: at (0.334, 0.493, 9.860)
H17: at (3.327, 1.589, -3.458)
H18: at (-2.923, -0.526, -12.479)
C19: at (1.274, 2.457, 8.388)
H20: at (-3.960, -1.884, -2.914)
H21: at (-3.742, -1.605, 1.708)
C22: at (-2.170, -0.939, 0.585)
H23: at (3.495, -0.496, -7.379)
S24: at (-3.274, -0.306, -7.891)
C25: at (1.925, 0.968, 0.281)
C26: at (-2.305, -1.069, -2.030)
C27: at (-0.729, -1.609, 8.693)
C28: at (-0.853, -1.745, 6.074)
H29: at (2.030, -0.638, -12.120)

SMILES: c1ccc(-c2ccc(-c3cccs3)cc2)cc1